## Computed enthalpies of isomers (isolated molecules, 298.15 K)

### C9H11F2NS (±2 kJ/mol)

{"isomer": "CCCc1cc(S)nc(C(F)F)c1", "enthalpy_above_the_lowest_of_these_kj_per_mol": 0.0}
{"isomer": "CCn1cc2c(c1C(F)F)CCS2", "enthalpy_above_the_lowest_of_these_kj_per_mol": 52.5}

### C12H13Br (±2 kJ/mol)

{"isomer": "BrC1=CCC[C@H]1Cc1ccccc1", "enthalpy_above_the_lowest_of_these_kj_per_mol": 0.0}
{"isomer": "Br/C(=C\\Cc1ccccc1)C1CC1", "enthalpy_above_the_lowest_of_these_kj_per_mol": 96.5}
{"isomer": "Br/C=C(\\Cc1ccccc1)C1CC1", "enthalpy_above_the_lowest_of_these_kj_per_mol": 99.1}
{"isomer": "C#CCC[C@H](Br)c1ccc(C)cc1", "enthalpy_above_the_lowest_of_these_kj_per_mol": 109.6}
{"isomer": "C#CCC[C@H](Br)Cc1ccccc1", "enthalpy_above_the_lowest_of_these_kj_per_mol": 114.9}

### C8H6BrNS (±2 kJ/mol)

{"isomer": "Sc1c[nH]c2cc(Br)ccc12", "enthalpy_above_the_lowest_of_these_kj_per_mol": 0.0}
{"isomer": "Sc1cccc2cc(Br)[nH]c12", "enthalpy_above_the_lowest_of_these_kj_per_mol": 3.3}
{"isomer": "Brc1ccc(-c2cccs2)[nH]1", "enthalpy_above_the_lowest_of_these_kj_per_mol": 52.7}

### C13H9N (±3 kJ/mol)

{"isomer": "c1ccc2c(c1)ccc1ccncc12", "enthalpy_above_the_lowest_of_these_kj_per_mol": 0.0}
{"isomer": "(4-cyanophenyl)benzene, N#Cc1ccc(-c2ccccc2)cc1", "enthalpy_above_the_lowest_of_these_kj_per_mol": 49.1}
{"isomer": "C=Cc1cccc2ccc(C#N)cc12", "enthalpy_above_the_lowest_of_these_kj_per_mol": 89.2}

### C6H13NS (±1.5 kJ/mol)

{"isomer": "N[C@@H]1CC[C@@H](S)CC1", "enthalpy_above_the_lowest_of_these_kj_per_mol": 0.0}
{"isomer": "NC[C@H]1CCCSC1", "enthalpy_above_the_lowest_of_these_kj_per_mol": 18.9}
{"isomer": "CS[C@H]1CC[C@H](N)C1", "enthalpy_above_the_lowest_of_these_kj_per_mol": 33.4}
{"isomer": "CC(C)[C@H]1S[C@@H]1CN", "enthalpy_above_the_lowest_of_these_kj_per_mol": 63.7}
{"isomer": "CCN1CC[C@H](S)C1", "enthalpy_above_the_lowest_of_these_kj_per_mol": 64.9}
{"isomer": "CN(C)[C@H]1CCCS1", "enthalpy_above_the_lowest_of_these_kj_per_mol": 65.1}
{"isomer": "CC[C@H]1CCN(S)C1", "enthalpy_above_the_lowest_of_these_kj_per_mol": 82.2}
{"isomer": "CSC/C=C/CCN", "enthalpy_above_the_lowest_of_these_kj_per_mol": 98.0}
{"isomer": "C=CC[C@H](CN)CS", "enthalpy_above_the_lowest_of_these_kj_per_mol": 98.2}
{"isomer": "NC[C@H](CS)C1CC1", "enthalpy_above_the_lowest_of_these_kj_per_mol": 119.7}
{"isomer": "CN(C)C/C=C/CS", "enthalpy_above_the_lowest_of_these_kj_per_mol": 136.9}
{"isomer": "CS[C@H]1C[N@]1C(C)C", "enthalpy_above_the_lowest_of_these_kj_per_mol": 142.9}

### C14H13NO2 (±1.1 kJ/mol)

{"isomer": "C=C(CO/C=C\\c1ccncc1)c1ccco1", "enthalpy_above_the_lowest_of_these_kj_per_mol": 0.0}
{"isomer": "C=C(CO/C=C/c1ccncc1)c1ccco1", "enthalpy_above_the_lowest_of_these_kj_per_mol": 2.6}